## Conformers, calculated (isolated molecules, atoms numbered as in the SMILES, hydrogens last, ±0.4 kJ/mol)

### OB(O)CCCOC(F)(F)F

{"conformer": "1", "shape": "H12-O1-B2-O3 -174°; O1-B2-O3-H13 3°; O1-B2-C4-C5 26°; B2-C4-C5-C6 -85°; C4-C5-C6-O7 68°; hydrogen bond O1-H···O7 1.93 Å", "delta_e_kj_per_mol": 0.0}
{"conformer": "2", "shape": "H12-O1-B2-O3 0°; O1-B2-O3-H13 -179°; O1-B2-C4-C5 10°; B2-C4-C5-C6 68°; C4-C5-C6-O7 64°", "delta_e_kj_per_mol": 0.7}
{"conformer": "3", "shape": "H12-O1-B2-O3 -4°; O1-B2-O3-H13 178°; O1-B2-C4-C5 -53°; B2-C4-C5-C6 -73°; C4-C5-C6-O7 60°", "delta_e_kj_per_mol": 2.9}

### OB(O)CCCOc1ccccc1

{"conformer": "1", "shape": "H14-O1-B2-O3 -177°; O1-B2-O3-H15 4°; O1-B2-C4-C5 -127°; B2-C4-C5-C6 71°; C4-C5-C6-O7 -55°", "delta_e_kj_per_mol": 0.0}
{"conformer": "2", "shape": "H14-O1-B2-O3 -179°; O1-B2-O3-H15 179°; O1-B2-C4-C5 -127°; B2-C4-C5-C6 66°; C4-C5-C6-O7 -57°", "delta_e_kj_per_mol": 9.9}
{"conformer": "3", "shape": "H14-O1-B2-O3 0°; O1-B2-O3-H15 0°; O1-B2-C4-C5 -177°; B2-C4-C5-C6 -179°; C4-C5-C6-O7 -63°", "delta_e_kj_per_mol": 14.7}
{"conformer": "4", "shape": "H14-O1-B2-O3 180°; O1-B2-O3-H15 179°; O1-B2-C4-C5 -28°; B2-C4-C5-C6 -66°; C4-C5-C6-O7 178°", "delta_e_kj_per_mol": 14.9}